**Computed heats of reaction (isolated molecules, 298.15 K, ±2 kJ/mol)**

reaction,heat of reaction (kJ/mol),Gibbs energy of reaction (kJ/mol)
CC(C)COC(=O)O -> C=C(C)COC(=O)O + [H][H],125,87
OCCC(O)c1cccs1 -> C=CC(O)c1cccs1 + O,48,0